## Interaction energies (computed, isolated molecules, molecules kept rigid in the shapes that they have in contact, zero with the same shapes far apart, ±0.004 eV)

### C#CC(C)=O and c1cc[nH]c1, O···H

distance (Å): energy (eV)
1.62: -0.107
1.82: -0.246
2.02: -0.276
2.22: -0.260
2.42: -0.227
2.72: -0.175
3.02: -0.132
3.52: -0.082
4.02: -0.053
5.02: -0.025
6.02: -0.014
8.02: -0.006

### CNC(C)=O and C1=CCC=C1, N···C

3.12: -0.121
3.32: -0.203
3.52: -0.222
3.72: -0.211
3.92: -0.187
4.22: -0.147
4.52: -0.112
5.02: -0.071
5.52: -0.045
6.52: -0.020
7.52: -0.011
9.52: -0.004